**Calculated bond lengths and angles (gas phase, atoms numbered as in the SMILES, hydrogens last)**

**Cc1cc(C(F)(F)F)c(NC/C=N/O)[nH]1**

bond: length (Å)
- C1-C2: 1.487
- C2:C3: 1.363
- C3:C4: 1.432
- C4-C5: 1.470
- C5-F6: 1.341
- C5-F7: 1.353
- C5-F8: 1.345
- C4:C9: 1.378
- C9-N10: 1.390
- N10-C11: 1.454
- C11-C12: 1.499
- C12=N13: 1.273
- N13-O14: 1.397
- C9:N15: 1.365
- N15:C2: 1.385

angle: value (degrees)
- C1-C2-C3: 131.6
- C1-C2-N15: 121.1
- C3-C2-N15: 107.3
- C2-C3-C4: 107.7
- C3-C4-C5: 125.6
- C3-C4-C9: 107.3
- C5-C4-C9: 127.0
- C4-C5-F6: 112.4
- C4-C5-F7: 111.9
- C4-C5-F8: 113.6
- F6-C5-F7: 106.8
- F6-C5-F8: 105.8
- F7-C5-F8: 105.8
- C4-C9-N10: 131.1

**Cc1cc(C(F)(F)F)c(P(C)C)c(CCO)c1[Si](C)(C)C**

bond: length (Å)
- C1-C2: 1.507
- C2:C3: 1.390
- C3:C4: 1.386
- C4-C5: 1.508
- C5-F6: 1.341
- C5-F7: 1.338
- C5-F8: 1.341
- C4:C9: 1.407
- C9-P10: 1.864
- P10-C11: 1.832
- P10-C12: 1.838
- C9:C13: 1.421
- C13-C14: 1.513
- C14-C15: 1.525
- C15-O16: 1.418
- C13:C17: 1.420
- C17-Si18: 1.916
- Si18-C19: 1.874
- Si18-C20: 1.875
- Si18-C21: 1.876
- C17:C2: 1.407

angle: value (degrees)
- C1-C2-C3: 116.1
- C1-C2-C17: 124.5
- C3-C2-C17: 119.3
- C2-C3-C4: 122.5
- C3-C4-C5: 115.2
- C3-C4-C9: 120.5
- C5-C4-C9: 124.3
- C4-C5-F6: 112.4
- C4-C5-F7: 112.1
- C4-C5-F8: 112.6
- F6-C5-F7: 106.0
- F6-C5-F8: 107.4
- F7-C5-F8: 105.8
- C4-C9-P10: 129.3

**Cc1cc(C(F)(F)F)cc2c1CNCC2**

bond: length (Å)
- C1-C2: 1.502
- C2:C3: 1.388
- C3:C4: 1.391
- C4-C5: 1.498
- C5-F6: 1.338
- C5-F7: 1.339
- C5-F8: 1.343
- C4:C9: 1.384
- C9:C10: 1.394
- C10:C11: 1.396
- C11-C12: 1.507
- C12-N13: 1.454
- N13-C14: 1.456
- C14-C15: 1.516
- C11:C2: 1.405
- C15-C10: 1.508

angle: value (degrees)
- C1-C2-C3: 120.0
- C1-C2-C11: 120.7
- C3-C2-C11: 119.4
- C2-C3-C4: 120.3
- C3-C4-C5: 119.6
- C3-C4-C9: 120.3
- C5-C4-C9: 120.1
- C4-C5-F6: 112.2
- C4-C5-F7: 112.0
- C4-C5-F8: 111.8
- F6-C5-F7: 107.3
- F6-C5-F8: 106.7
- F7-C5-F8: 106.6
- C4-C9-C10: 120.3

**Cc1cc(C(F)F)c(O[C@@H](CO)c2nccnn2)nc1S(C)(=O)=O**

bond: length (Å)
- C1-C2: 1.502
- C2:C3: 1.405
- C3:C4: 1.378
- C4-C5: 1.498
- C5-F6: 1.361
- C5-F7: 1.355
- C4:C8: 1.402
- C8-O9: 1.345
- O9-C10: 1.435
- C10-C11: 1.516
- C11-O12: 1.408
- C10-C13: 1.508
- C13:N14: 1.342
- N14:C15: 1.320
- C15:C16: 1.397
- C16:N17: 1.324
- N17:N18: 1.335
- C8:N19: 1.312
- N19:C20: 1.337
- C20-S21: 1.788
- S21-C22: 1.763
- S21=O23: 1.433
- S21=O24: 1.436
- C20:C2: 1.388
- N18:C13: 1.327

angle: value (degrees)
- C1-C2-C3: 120.3
- C1-C2-C20: 125.0
- C3-C2-C20: 114.8
- C2-C3-C4: 121.6
- C3-C4-C5: 123.1
- C3-C4-C8: 117.4
- C5-C4-C8: 119.5
- C4-C5-F6: 110.0
- C4-C5-F7: 110.4
- F6-C5-F7: 107.1
- C4-C8-O9: 117.9
- C4-C8-N19: 122.8
- O9-C8-N19: 119.3
- C8-O9-C10: 116.1